## Vibrations (computed, isolated molecules, harmonic)

### C=CC[C@H](C=C)C[C@@H](C=C)C(N)=O, C11H17NO

Frequencies (harmonic, cm-1): 22, 31, 51, 62, 70, 83, 98, 123, 205, 223, 256, 270, 290, 300, 334, 388, 409, 446, 476, 516, 568, 627, 637, 667, 715, 757, 816, 846, 902, 932, 936, 940, 952, 964, 989, 1020, 1021, 1025, 1043, 1062, 1088, 1103, 1121, 1169, 1189, 1213, 1260, 1285, 1288, 1310, 1315, 1323, 1330, 1342, 1364, 1388, 1417, 1455, 1459, 1466, 1479, 1486, 1628, 1689, 1693, 1693, 1767, 3007, 3030, 3044, 3053, 3078, 3095, 3121, 3139, 3141, 3145, 3160, 3163, 3233, 3236, 3236, 3598, 3737
Zero-point energy: 162.4 kcal/mol
Entropy at 298.15 K (vibrations below 60 cm^-1 counted as 60): 525.1 J/(mol K)
Rotational constants (GHz): 0.976, 0.475, 0.429

### O=C(OB(O)c1ncccn1)O[C@H]1OCCN[C@H]2NCCC[C@H]21, C13H19BN4O5

Frequencies (harmonic, cm-1): 12, 24, 31, 46, 65, 88, 106, 118, 128, 156, 176, 195, 204, 264, 284, 296, 318, 344, 366, 387, 400, 404, 408, 455, 464, 481, 492, 537, 563, 597, 627, 639, 687, 708, 713, 733, 753, 769, 799, 809, 820, 825, 844, 847, 887, 900, 911, 963, 982, 992, 1003, 1010, 1012, 1021, 1047, 1053, 1063, 1088, 1096, 1114, 1124, 1125, 1141, 1142, 1175, 1180, 1196, 1203, 1207, 1212, 1272, 1274, 1286, 1297, 1302, 1312, 1333, 1341, 1368, 1374, 1379, 1388, 1393, 1404, 1407, 1417, 1435, 1453, 1459, 1467, 1480, 1484, 1485, 1488, 1498, 1513, 1517, 1521, 1602, 1618, 1814, 2923, 2941, 3017, 3029, 3034, 3038, 3048, 3077, 3078, 3082, 3101, 3106, 3116, 3176, 3181, 3218, 3508, 3559, 3784
Zero-point energy: 216.2 kcal/mol
Entropy at 298.15 K (vibrations below 60 cm^-1 counted as 60): 607.3 J/(mol K)
Rotational constants (GHz): 0.508, 0.144, 0.134

### O=C(OB(O)c1ncccn1)O[C@H]1OCCN[C@H]2NCCC[C@@H]21, C13H19BN4O5

Frequencies (harmonic, cm-1): 16, 23, 28, 48, 60, 67, 82, 114, 127, 150, 159, 204, 226, 232, 274, 298, 319, 322, 361, 380, 396, 400, 402, 419, 442, 490, 516, 548, 562, 583, 628, 637, 654, 685, 710, 715, 757, 772, 810, 820, 820, 844, 848, 860, 898, 924, 934, 946, 970, 987, 1004, 1009, 1010, 1013, 1024, 1040, 1085, 1087, 1101, 1106, 1114, 1121, 1150, 1161, 1175, 1190, 1200, 1207, 1211, 1219, 1258, 1262, 1271, 1273, 1282, 1308, 1325, 1330, 1355, 1375, 1376, 1381, 1392, 1392, 1401, 1408, 1421, 1446, 1450, 1470, 1478, 1479, 1485, 1488, 1496, 1504, 1510, 1514, 1601, 1619, 1852, 2937, 2938, 3012, 3038, 3039, 3044, 3046, 3077, 3088, 3088, 3096, 3105, 3119, 3178, 3181, 3219, 3516, 3543, 3755
Zero-point energy: 215.7 kcal/mol
Entropy at 298.15 K (vibrations below 60 cm^-1 counted as 60): 616.7 J/(mol K)
Rotational constants (GHz): 0.514, 0.116, 0.111

### O=C(OB(O)c1ncccn1)O[C@H]1OCCN[C@@H]2NCCC[C@H]21, C13H19BN4O5

Frequencies (harmonic, cm-1): 19, 26, 38, 48, 61, 92, 107, 111, 136, 154, 173, 209, 219, 230, 289, 298, 312, 329, 356, 364, 389, 392, 401, 438, 463, 484, 512, 547, 573, 600, 613, 639, 648, 699, 710, 744, 761, 777, 809, 815, 820, 825, 826, 867, 889, 901, 928, 943, 983, 986, 1003, 1010, 1012, 1012, 1040, 1049, 1087, 1088, 1098, 1111, 1116, 1125, 1136, 1151, 1170, 1196, 1198, 1200, 1205, 1227, 1252, 1274, 1276, 1288, 1297, 1313, 1329, 1336, 1360, 1374, 1377, 1380, 1387, 1392, 1410, 1413, 1430, 1437, 1455, 1468, 1475, 1486, 1488, 1493, 1499, 1504, 1511, 1526, 1604, 1617, 1824, 2934, 2956, 3018, 3020, 3036, 3040, 3059, 3074, 3087, 3090, 3093, 3105, 3110, 3174, 3183, 3220, 3527, 3549, 3789
Zero-point energy: 216.1 kcal/mol
Entropy at 298.15 K (vibrations below 60 cm^-1 counted as 60): 608.4 J/(mol K)
Rotational constants (GHz): 0.567, 0.143, 0.129